## Vibrations, computed (gas phase, harmonic)

### O=C/C=C\C(=O)C[C@@H]1CO1, C7H8O3

Vibrational wavenumbers, cm⁻¹: 33, 46, 79, 100, 155, 188, 265, 319, 354, 364, 462, 545, 615, 756, 781, 807, 838, 883, 944, 963, 1020, 1032, 1086, 1095, 1106, 1162, 1170, 1188, 1231, 1267, 1285, 1309, 1387, 1441, 1447, 1464, 1533, 1657, 1732, 1748, 3049, 3055, 3117, 3123, 3143, 3170, 3187, 3215
Zero-point energy: 87.1 kcal/mol
Entropy at 298.15 K (vibrations below 60 cm^-1 counted as 60): 421.5 J/(mol K)
Rotational constants (GHz): 3.816, 0.587, 0.527

### O=C/C=C/C(=O)C[N+](=O)[O-], C5H5NO4

Vibrational wavenumbers, cm⁻¹: 24, 32, 52, 91, 133, 173, 223, 334, 362, 455, 507, 567, 598, 693, 783, 824, 886, 963, 997, 1004, 1023, 1132, 1167, 1218, 1268, 1326, 1345, 1410, 1419, 1451, 1613, 1668, 1749, 1762, 2950, 3111, 3175, 3189, 3199
Zero-point energy: 64.2 kcal/mol
Entropy at 298.15 K (vibrations below 60 cm^-1 counted as 60): 425.1 J/(mol K)
Rotational constants (GHz): 2.278, 0.677, 0.570